Geometry, computed (isolated molecules, Å, at the energy minimum)

32
C16H16
C 0.252 -1.893 0.335
C 2.553 2.176 -1.153
C 2.704 1.502 0.052
H -1.219 2.950 -2.288
H -0.550 -2.887 -1.382
C 1.760 0.295 2.006
C 1.080 -0.783 2.429
H -1.925 2.372 -0.790
C 0.074 -1.560 1.682
C -2.034 -2.758 1.659
C -1.855 -3.067 0.315
C 0.151 1.939 -1.004
C 1.584 1.019 0.735
H 1.145 -1.566 -0.178
C -1.071 -2.019 2.338
H -1.726 0.008 -1.597
C -1.699 0.847 -2.293
H -2.696 0.977 -2.712
H -2.918 -3.096 2.181
H -1.019 0.584 -3.103
C 1.285 2.387 -1.682
H 3.691 1.337 0.463
H -1.211 -1.785 3.385
H -2.600 -3.645 -0.214
C 0.317 1.265 0.203
H -0.557 0.922 0.743
C -1.225 2.116 -1.586
H 2.524 0.689 2.667
H 3.425 2.541 -1.679
H 1.171 2.914 -2.621
H 1.294 -1.142 3.429
C -0.705 -2.638 -0.341

Structure: CCc1cccc(/C=C\c2ccccc2)c1